## Conformers of N#Cc1cc2c([nH]1)C[C@@H](S)[C@H]1CCCC[C@@H]1C2, computed (gas phase, atoms numbered as in the SMILES, hydrogens last, ±0.4 kJ/mol)

| conformer | shape | energy above the lowest (kJ/mol) |
| --- | --- | --- |
| 1 | C8-C9-S10-H23 -71°; C9 on C11 equatorial; C17 on C16 equatorial | 0.0 |
| 2 | C8-C9-S10-H23 58°; C9 on C11 equatorial; C17 on C16 equatorial | 0.9 |
| 3 | C8-C9-S10-H23 -165°; C9 on C11 equatorial; C17 on C16 equatorial | 8.7 |
| 4 | C8-C9-S10-H23 58° | 9.7 |
| 5 | C8-C9-S10-H23 -65°; C9 on C11 equatorial; C17 on C16 equatorial | 11.5 |